# Bonds broken and formed (computed, isolated molecules, 298.15 K, bond dissociation enthalpies in kcal/mol, machine-learned potential, ±0.5 kcal/mol)

O=C1CC(F)CN1Br + CCl -> C + O=C1CC(F)(Cl)CN1Br: ΔH -5.5 kcal/mol
  broken: H-C in O=C1CC(F)CN1Br 100.3, C-Cl in CCl 83.6
  formed: H-C in C 104.7, C-Cl in O=C1CC(F)(Cl)CN1Br 84.7